Conformers (calculated, isolated molecules, atoms numbered as in the SMILES, hydrogens last, from a machine-learned potential, ±0.004 eV):

CS[C@@]1(S)CCC[C@@H]1/N=C/[C@H]1CCNC1

conformer: shape | ΔE (eV)
1: C1-S2-C3-S4 -61°; S2-C3-S4-H19 -76°; C7-C8-N9-C10 118°; N9-C10-C11-C12 -122° | 0.000
2: C1-S2-C3-S4 -63°; S2-C3-S4-H19 -74°; C7-C8-N9-C10 118°; N9-C10-C11-C12 -22° | 0.005
3: C1-S2-C3-S4 -61°; S2-C3-S4-H19 -76°; C7-C8-N9-C10 127°; N9-C10-C11-C12 123° | 0.038
4: C1-S2-C3-S4 -61°; S2-C3-S4-H19 -76°; C7-C8-N9-C10 124°; N9-C10-C11-C12 130° | 0.047
5: C1-S2-C3-S4 67°; S2-C3-S4-H19 -174°; C7-C8-N9-C10 118°; N9-C10-C11-C12 126° | 0.083

CS[C@@]1(S)CCC[C@@H]1/N=C\[C@@H]1CCNC1

1: C1-S2-C3-S4 51°; S2-C3-S4-H19 -92°; C7-C8-N9-C10 83°; N9-C10-C11-C12 -109° | 0.000
2: C1-S2-C3-S4 -61°; S2-C3-S4-H19 -78°; C7-C8-N9-C10 121°; N9-C10-C11-C12 -76° | 0.005
3: C1-S2-C3-S4 52°; S2-C3-S4-H19 -93°; C7-C8-N9-C10 86°; N9-C10-C11-C12 -126° | 0.006
4: C1-S2-C3-S4 -74°; S2-C3-S4-H19 173°; C7-C8-N9-C10 140°; N9-C10-C11-C12 -112° | 0.030
5: C1-S2-C3-S4 -73°; S2-C3-S4-H19 171°; C7-C8-N9-C10 141°; N9-C10-C11-C12 -115° | 0.038

CS[C@@]1(S)CCC[C@H]1/N=C/[C@@H]1CCNC1

1: C1-S2-C3-S4 -68°; S2-C3-S4-H19 -53°; C7-C8-N9-C10 -137°; N9-C10-C11-C12 150° | 0.000
2: C1-S2-C3-S4 61°; S2-C3-S4-H19 54°; C7-C8-N9-C10 -126°; N9-C10-C11-C12 -127° | 0.020
3: C1-S2-C3-S4 68°; S2-C3-S4-H19 -166°; C7-C8-N9-C10 -117°; N9-C10-C11-C12 29° | 0.028
4: C1-S2-C3-S4 -59°; S2-C3-S4-H19 -57°; C7-C8-N9-C10 -129°; N9-C10-C11-C12 97° | 0.044
5: C1-S2-C3-S4 -161°; S2-C3-S4-H19 61°; C7-C8-N9-C10 -134°; N9-C10-C11-C12 7° | 0.049

CS[C@@]1(S)N[C@@H](F)C[C@@H]2[C@@H](CCO)C[C@@H]2[C@@H]1CC1CCCCC1

1: C1-S2-C3-S4 -64°; S2-C3-S4-H27 61°; C9-C10-C11-C12 176°; C10-C11-C12-O13 63°; C11-C12-O13-H38 66°; C17 on C18 equatorial | 0.000
2: C1-S2-C3-S4 176°; S2-C3-S4-H27 50°; C9-C10-C11-C12 -81°; C10-C11-C12-O13 64°; C11-C12-O13-H38 -67°; C17 on C18 equatorial | 0.106
3: C1-S2-C3-S4 -64°; S2-C3-S4-H27 -36°; C9-C10-C11-C12 -72°; C10-C11-C12-O13 176°; C11-C12-O13-H38 180°; C17 on C18 equatorial | 0.120
4: C1-S2-C3-S4 -169°; S2-C3-S4-H27 65°; C9-C10-C11-C12 -74°; C10-C11-C12-O13 175°; C11-C12-O13-H38 62°; C17 on C18 axial | 0.157
5: C1-S2-C3-S4 -66°; S2-C3-S4-H27 174°; C9-C10-C11-C12 54°; C10-C11-C12-O13 -176°; C11-C12-O13-H38 -62°; C17 on C18 equatorial | 0.203

CS[C@@]1(S)N[C@H](F)C[C@@H]2[C@@H](CCO)C[C@@H]2[C@@H]1CC1CCCCC1

1: C1-S2-C3-S4 -66°; S2-C3-S4-H27 165°; C9-C10-C11-C12 -71°; C10-C11-C12-O13 -65°; C11-C12-O13-H38 174°; C17 on C18 equatorial | 0.000
2: C1-S2-C3-S4 -64°; S2-C3-S4-H27 -38°; C9-C10-C11-C12 -75°; C10-C11-C12-O13 -62°; C11-C12-O13-H38 -64°; C17 on C18 equatorial | 0.029
3: C1-S2-C3-S4 -62°; S2-C3-S4-H27 -31°; C9-C10-C11-C12 174°; C10-C11-C12-O13 67°; C11-C12-O13-H38 -61°; C17 on C18 equatorial | 0.030
4: C1-S2-C3-S4 -61°; S2-C3-S4-H27 -42°; C9-C10-C11-C12 -69°; C10-C11-C12-O13 -61°; C11-C12-O13-H38 -59°; C17 on C18 equatorial | 0.040
5: C1-S2-C3-S4 -65°; S2-C3-S4-H27 167°; C9-C10-C11-C12 175°; C10-C11-C12-O13 65°; C11-C12-O13-H38 -177°; C17 on C18 equatorial | 0.122

CSC1(SC)C[C@@H](C(F)(F)F)CCN1

1: C1-S2-C3-S4 176°; S2-C3-S4-C5 -75°; C6-C7-C8-F9 -178°; S2 on C3 equatorial; S4 on C3 axial; C8 on C7 equatorial | 0.000
2: C1-S2-C3-S4 -176°; S2-C3-S4-C5 73°; C6-C7-C8-F9 -178°; S2 on C3 equatorial; S4 on C3 axial; C8 on C7 equatorial | 0.027
3: C1-S2-C3-S4 68°; S2-C3-S4-C5 56°; C6-C7-C8-F9 -59°; S2 on C3 axial; S4 on C3 equatorial; C8 on C7 equatorial | 0.073
4: C1-S2-C3-S4 -64°; S2-C3-S4-C5 -67°; C6-C7-C8-F9 -59°; S2 on C3 axial; S4 on C3 equatorial; C8 on C7 equatorial | 0.079
5: C1-S2-C3-S4 -73°; S2-C3-S4-C5 171°; C6-C7-C8-F9 -178°; S2 on C3 axial; S4 on C3 equatorial; C8 on C7 equatorial | 0.167